A relaxed molecule: calculated positions (Å); atoms in no particular order

atom	x (Å)	y (Å)	z (Å)
C1	0.657	1.086	-0.735
H2	1.617	2.847	-1.554
H3	0.265	2.503	0.900
H4	-0.316	1.321	-1.183
H5	1.832	-0.675	-0.400
H6	1.756	1.414	-2.572
H7	-3.295	-2.417	0.596
C8	-1.454	-1.345	0.004
H9	2.727	1.551	-1.107
H10	-2.006	-0.643	-0.616
C11	-0.133	-0.849	0.515
H12	0.314	-1.657	1.097
H13	-1.811	-2.802	1.610
H14	1.616	1.400	1.156
H15	-0.102	0.259	2.420
C16	0.608	1.482	0.739
C17	-0.315	0.434	1.367
H18	-1.352	0.771	1.305
C19	0.794	-0.434	-0.644
H20	0.550	-0.950	-1.573
C21	1.749	1.764	-1.540
O22	-1.486	-2.686	-0.490
C23	-2.218	-2.375	0.702

SMILES: C[C@@H]1CC[C@@H]([C@@H]2CO2)C1